## Calculated electron affinities of radicals (gas phase, 298.15 K, machine-learned potential, ±0.5 kcal/mol)

radical	anion	electron affinity (kcal/mol)
[CH2]C(=O)NC(O)CC=O	[CH2-]C(=O)NC(O)CC=O	49.0
CC(=O)[CH]C(O)[SiH3]	CC(=O)[CH-]C(O)[SiH3]	51.6
CC(=O)CC([O])[SiH3]	CC(=O)CC([O-])[SiH3]	53.7
CC(=O)[CH]C(O)C1CO1	CC(=O)[CH-]C(O)C1CO1	54.1
CC(=O)[CH]C(O)CF	CC(=O)[CH-]C(O)CF	56.2
[CH2]C(=O)CC(O)[SiH3]	[CH2-]C(=O)CC(O)[SiH3]	56.5
CC(=O)[CH]CC(O)O	CC(=O)[CH-]CC(O)O	56.7
[CH2]C(=O)CC(O)CF	[CH2-]C(=O)CC(O)CF	57.0
CC(=O)[CH]C(O)CS	CC(=O)[CH-]C(O)CS	57.1
CC(=O)[CH]C(O)CCl	CC(=O)[CH-]C(O)CCl	57.3
[CH2]C(=O)CC(O)C1CO1	[CH2-]C(=O)CC(O)C1CO1	57.5
CC(=O)[CH]C(O)CCO	CC(=O)[CH-]C(O)CCO	57.5
[CH2]C(=O)CCC(O)O	[CH2-]C(=O)CCC(O)O	58.0
[CH2]C(=O)CC(O)CS	[CH2-]C(=O)CC(O)CS	58.8
[CH2]C(=O)CC(O)CCl	[CH2-]C(=O)CC(O)CCl	59.4
CC(=O)CC(O)C[S]	CC(=O)CC(O)C[S-]	61.3
[CH2]C(=O)CC(O)CCO	[CH2-]C(=O)CC(O)CCO	61.7
CC(=O)NC(O)[CH]C=O	CC(=O)NC(O)[CH-]C=O	62.4
CC(=O)CC([O])C1CO1	CC(=O)CC([O-])C1CO1	62.5
CC(=O)CC([O])CF	CC(=O)CC([O-])CF	62.5
CC(=O)CCC([O])O	CC(=O)CCC([O-])O	63.6
CC(=O)CC([O])CCl	CC(=O)CC([O-])CCl	66.3
CC(=O)NC([O])CC=O	CC(=O)NC([O-])CC=O	68.4
CC(=O)CC([O])CCO	CC(=O)CC([O-])CCO	72.0
CC(=O)[N]C(O)CC=O	CC(=O)[N-]C(O)CC=O	75.6